## Bond strengths of OCNC(=S)Nc1ccc(C(F)(F)F)cc1, calculated (isolated molecules, 298.15 K, machine-learned potential, ±0.6 kcal/mol)

bond: radicals formed | bond dissociation enthalpy (kcal/mol)
C-F: OCNC(=S)Nc1ccc([C](F)F)cc1 + fluorine atom, [F] | 118.4
C-H: OCNC(=S)Nc1c[c]c(C(F)(F)F)cc1 + hydrogen atom, [H] | 114.4
C-H: OCNC(=S)Nc1[c]cc(C(F)(F)F)cc1 + hydrogen atom, [H] | 111.7
C-C: OCNC(=S)Nc1cc[c]cc1 + F[C](F)F | 110.3
O-H: [O]CNC(=S)Nc1ccc(C(F)(F)F)cc1 + hydrogen atom, [H] | 107.9
N-H: OC[N]C(=S)Nc1ccc(C(F)(F)F)cc1 + hydrogen atom, [H] | 101.3
C-N: [NH]C(=S)NCO + FC(F)(F)c1cc[c]cc1 | 94.4
C-H: O[CH]NC(=S)Nc1ccc(C(F)(F)F)cc1 + hydrogen atom, [H] | 94.3
C-O: hydroxyl radical, [OH] + [CH2]NC(=S)Nc1ccc(C(F)(F)F)cc1 | 94.2
C-N: [NH]CO + FC(F)(F)c1ccc(N[C]=S)cc1 | 91.8
N-H: OCNC(=S)[N]c1ccc(C(F)(F)F)cc1 + hydrogen atom, [H] | 91.5
C-N: [CH2]O + [NH]C(=S)Nc1ccc(C(F)(F)F)cc1 | 83.0
C-N: OCN[C]=S + [NH]c1ccc(C(F)(F)F)cc1 | 79.9